Geometry of C=CCC[C@@H](S)Cl, C5H9ClS (calculated, gas phase, Å, at the energy minimum)

16
C5H9ClS
C -2.044 -0.334 -1.329
C -1.203 -1.002 -0.540
C 0.287 -0.948 -0.664
C 0.949 -0.301 0.555
C 0.509 1.133 0.793
S 1.122 1.821 2.335
Cl 0.955 2.154 -0.619
H -1.675 0.291 -2.132
H -3.114 -0.399 -1.197
H -1.604 -1.615 0.262
H 0.685 -1.961 -0.762
H 0.562 -0.401 -1.565
H 0.700 -0.865 1.456
H 2.035 -0.320 0.446
H -0.575 1.196 0.861
H 2.412 1.550 2.101

Rotational constants (GHz): 2.527, 1.049, 0.895